Reaction enthalpies from bond strengths (calculated, isolated molecules, 298.15 K, bond dissociation enthalpies in kJ/mol, ±2 kJ/mol):

COC1(C)CCCC1 + O → COC1(O)CCCC1 + C
Broken: C-C in COC1(C)CCCC1 355.5, O-H in O 496.4
Formed: C-O in COC1(O)CCCC1 413.7, C-H in C 438.0
ΔH = 851.9 - 851.7 = 0.2 kJ/mol